Computed bond strengths (isolated molecules, 298.15 K, from a machine-learned potential, ±0.02 eV):

CCCC(N)CC#N

bond: radicals formed | bond dissociation enthalpy (eV)
C-C: [CH2]C(N)CCC + [C]#N | 5.322
C-H: [CH2]CCC(N)CC#N + [H] (hydrogen atom) | 4.404
N-H: CCCC([NH])CC#N + [H] (hydrogen atom) | 4.394
C-H: CC[CH]C(N)CC#N + [H] (hydrogen atom) | 4.322
C-H: C[CH]CC(N)CC#N + [H] (hydrogen atom) | 4.272
C-H: CCCC(N)[CH]C#N + [H] (hydrogen atom) | 4.093
C-H: CCC[C](N)CC#N + [H] (hydrogen atom) | 3.981
C-C: [CH2]C (ethyl radical) + [CH2]C(N)CC#N | 3.872
C-C: [CH3] (methyl radical) + [CH2]CC(N)CC#N | 3.863
C-N: CCC[CH]CC#N + [NH2] (amino radical) | 3.808
C-C: [CH2]CC + N#CC[CH]N | 3.604
C-C: CCC[CH]N + [CH2]C#N | 3.377

OCc1cscc1O

C-H: OCc1cs[c]c1O + [H] (hydrogen atom) | 5.185
C-H: OCc1[c]scc1O + [H] (hydrogen atom) | 5.096
C-O: OCc1[c]csc1 + [OH] (hydroxyl radical) | 4.969
O-H: [O]Cc1cscc1O + [H] (hydrogen atom) | 4.613
C-C: [CH2]O + Oc1[c]csc1 | 4.582
C-H: O[CH]c1cscc1O + [H] (hydrogen atom) | 3.735
C-O: [OH] (hydroxyl radical) + [CH2]c1cscc1O | 3.651
O-H: [O]c1cscc1CO + [H] (hydrogen atom) | 3.594

c1noc2c1CCNC2

C-H: [c]1noc2c1CCNC2 + [H] (hydrogen atom) | 5.038
N-H: c1noc2c1CC[N]C2 + [H] (hydrogen atom) | 4.172
C-H: [CH]1Cc2cnoc2CN1 + [H] (hydrogen atom) | 4.033
C-H: [CH]1CNCc2oncc21 + [H] (hydrogen atom) | 3.909
C-H: [CH]1NCCc2cnoc21 + [H] (hydrogen atom) | 3.470

CC(C)CC(N)CS

C-H: [CH2]C(C)CC(N)CS + [H] (hydrogen atom) | 4.406
N-H: CC(C)CC([NH])CS + [H] (hydrogen atom) | 4.368
C-H: CC(C)[CH]C(N)CS + [H] (hydrogen atom) | 4.345
C-H: C[C](C)CC(N)CS + [H] (hydrogen atom) | 4.169
C-H: CC(C)CC(N)[CH]S + [H] (hydrogen atom) | 4.099
C-H: CC(C)C[C](N)CS + [H] (hydrogen atom) | 3.893
C-C: C[CH]C (isopropyl radical) + [CH2]C(N)CS | 3.796
C-C: [CH3] (methyl radical) + C[CH]CC(N)CS | 3.789
S-H: CC(C)CC(N)C[S] + [H] (hydrogen atom) | 3.777
C-N: CC(C)C[CH]CS + [NH2] (amino radical) | 3.716
C-C: [CH2]C(C)C + N[CH]CS | 3.516
C-C: CC(C)C[CH]N + [CH2]S | 3.354
C-S: [CH2]C(N)CC(C)C + [SH] (sulfanyl radical) | 3.301

CSC1CN(C)CCO1

C-H: CSC1CN(C)C[CH]O1 + [H] (hydrogen atom) | 4.239
C-H: [CH2]SC1CN(C)CCO1 + [H] (hydrogen atom) | 4.129
C-H: [CH2]N1CCOC(SC)C1 + [H] (hydrogen atom) | 4.061
C-H: CSC1CN(C)[CH]CO1 + [H] (hydrogen atom) | 4.054
C-H: CSC1[CH]N(C)CCO1 + [H] (hydrogen atom) | 4.040
C-H: CS[C]1CN(C)CCO1 + [H] (hydrogen atom) | 4.028
C-N: CSC1C[N]CCO1 + [CH3] (methyl radical) | 3.490
C-S: [CH3] (methyl radical) + CN1CCOC([S])C1 | 3.205
C-S: C[S] + CN1C[CH]OCC1 | 3.111

CCOc1ncc[nH]1

C-H: CCOc1nc[c][nH]1 + [H] (hydrogen atom) | 5.227
C-H: CCOc1n[c]c[nH]1 + [H] (hydrogen atom) | 5.111
C-O: CC[O] + [c]1ncc[nH]1 | 4.772
C-H: [CH2]COc1ncc[nH]1 + [H] (hydrogen atom) | 4.466
C-H: C[CH]Oc1ncc[nH]1 + [H] (hydrogen atom) | 4.240
C-C: [CH3] (methyl radical) + [CH2]Oc1ncc[nH]1 | 3.915
N-H: CCOC1=NC=C[N]1 + [H] (hydrogen atom) | 3.780
C-O: [CH2]C (ethyl radical) + [O]c1ncc[nH]1 | 2.517

CCCN=CCC1CC1

C-H: CCCN=CCC1[CH]C1 + [H] (hydrogen atom) | 4.717
C-H: CCCN=CC[C]1CC1 + [H] (hydrogen atom) | 4.617
C-H: [CH2]CCN=CCC1CC1 + [H] (hydrogen atom) | 4.398
C-H: C[CH]CN=CCC1CC1 + [H] (hydrogen atom) | 4.316
C-H: CCCN=[C]CC1CC1 + [H] (hydrogen atom) | 4.202
C-C: [CH3] (methyl radical) + [CH2]CN=CCC1CC1 | 3.908
C-C: [CH2]C=NCCC + [CH]1CC1 | 3.772
C-C: [CH]=NCCC + [CH2]C1CC1 | 3.762
C-H: CC[CH]N=CCC1CC1 + [H] (hydrogen atom) | 3.747
C-H: CCCN=C[CH]C1CC1 + [H] (hydrogen atom) | 3.685
C-C: [CH2]C (ethyl radical) + [CH2]N=CCC1CC1 | 3.369
C-N: [CH2]CC + [N]=CCC1CC1 | 3.252